Conformers of CO[C@H]1CC[C@@H](Cl)C[C@H](Cl)CN1P(C)C, computed (gas phase, atoms numbered as in the SMILES, hydrogens last, ±0.1 kcal/mol):

conformer,shape,ΔE (kcal/mol)
1,C1-O2-C3-C4 70°; C11-N12-P13-C14 -61°,0.00
2,C1-O2-C3-C4 153°; C11-N12-P13-C14 -156°,2.14
3,C1-O2-C3-C4 79°; C11-N12-P13-C14 40°,3.43
4,C1-O2-C3-C4 163°; C11-N12-P13-C14 40°,4.01
5,C1-O2-C3-C4 -30°; C11-N12-P13-C14 107°,4.19